## Isomers (calculated, isolated molecules, 298.15 K)

### C7H11NO (±1.7 kJ/mol)

isomer: enthalpy above the lowest of these (kJ/mol)
C=C(C)CC(=N)C(C)=O: 0
C=CCCC(=N)[C@H]1CO1: 136

### C7H13NO3S2 (±2 kJ/mol)

CS[C@H]1CCN(S(C)(=O)=O)C(=O)C1: 20
CS(=O)(=O)[C@H]1CCSC[C@H]1NC=O: 0
CS(=O)(=O)[C@H]1OC[C@@H]2CNC[C@@H]2S1: 131
CSN1CC[C@H](S(C)(=O)=O)CC1=O: 43
NS(=O)(=O)[C@H]1CSC[C@H]2CCO[C@H]21: 35
CS(=O)(=O)[C@H]1CSC[C@H](/C=N\O)C1: 186

### C12H13F3N4O5 (±4 kJ/mol)

CC(C)(CC(=O)O)Oc1nc(C(F)(F)F)nc(/C=N\O)c1/C=N/O: 169
C[C@H](NC(=O)Nc1cocc1CCO)Oc1nonc1C(F)(F)F: 193
CNCOc1cnc(OC(F)(F)F)c(C(=O)OC2(C(N)=O)CC2)n1: 0

### C6H9N2O2P (±2 kJ/mol)

CP(C)c1cc(=O)[nH]c(=O)[nH]1: 0
CP(C)c1ccn(C(=O)O)n1: 99
C[P@](C/C=N\O)c1cnoc1: 423
CP(C)c1cc(C(N)=O)no1: 189
CP(C)c1cc(C(N)=O)on1: 195

### C9H10S (±0.8 kJ/mol)

C=C(C)/C=C\c1cccs1: 24
C=C(C)/C=C/c1cccs1: 0

### C15H30N2O2S2Si (±1.3 kJ/mol)

C[Si](C)(C)[C@H]1SC[C@H](S(N)(=O)=O)[C@@H]2C[C@@H]3[C@H](CN)CCC[C@]213: 76
C[Si](C)(C)[C@H]1SC[C@H](S(N)(=O)=O)[C@@H]2C[C@H]3[C@@H](CN)CCC[C@]321: 8
C[Si](C)(C)[C@H]1SC[C@H](S(N)(=O)=O)[C@H]2C[C@@H]3[C@H](CN)CCC[C@@]132: 0
C[Si](C)(C)[C@H]1SC[C@H](S(N)(=O)=O)[C@@H]2C[C@@H]3[C@@H](CN)CCC[C@@]213: 32

### C10H10Cl2O (±1 kJ/mol)

Clc1ccc(C[C@H](Cl)[C@@H]2CO2)cc1: 3
Clc1ccc(C[C@H](Cl)[C@H]2CO2)cc1: 0

### C7H8O2 (±1.7 kJ/mol)

Oc1cocc1C1CC1: 188
C#CCCC(C=O)C=O: 245
Cc1ccc(O)c(O)c1: 0
C=CCCC#CC(=O)O: 196